Bonds broken and formed (computed, isolated molecules, 298.15 K, bond dissociation enthalpies in kJ/mol, ±2 kJ/mol):

O=C1CC(S)CN1c1ccccc1 + N → NS + O=C1CCCN1c1ccccc1; broken S-C in O=C1CC(S)CN1c1ccccc1 302, N-H in N 449; formed S-N in NS 279, C-H in O=C1CCCN1c1ccccc1 411; ΔH 751 - 690 = 61 kJ/mol